**Computed tautomers (isolated molecules, 298.15 K, ±3 kJ/mol)**

tautomer A,tautomer B,ΔH (A to B) (kJ/mol),ΔG (A to B) (kJ/mol)
O=Cc1cc2c(c(NCc3ccccc3)c1)CCC2,O=CC1C=C2CCC=C2C(NCc2ccccc2)=C1,122.8,119.8
O=Cc1cc2c(c(NCc3ccccc3)c1)CCC2,OC=c1cc2c(c(NCc3ccccc3)c1)=CCC2,108.6,108.7
COC(=O)C(C)OS(C)(=O)=O,COC(O)=C(C)OS(C)(=O)=O,120.9,117.6